## Electron affinities of radicals (computed, isolated molecules, 298.15 K, ±1.9 kJ/mol)

radical,anion,electron affinity (kJ/mol)
O=S(=O)([CH]O)NCF,O=S(=O)([CH-]O)NCF,169
[O]CS(=O)(=O)NCF,O=S(=O)(C[O-])NCF,326
O=S(=O)(CO)[N]CF,O=S(=O)(CO)[N-]CF,371